**Conformers (computed, gas phase, atoms numbered as in the SMILES, hydrogens last, machine-learned potential, ±0.1 kcal/mol)**

CN(C)[C@@H]1C[C@@H](/C=C\NO)[C@H](/C=N\O)[C@]2(CO)CCCC[C@]12NO:

conformer  shape                                                                                                                                                                 energy above the lowest (kcal/mol)
1          C1-N2-C4-C5 32°; C5-C6-C7-C8 -91°; C7-C8-N9-O10 -139°; C8-N9-O10-H38 -125°; C6-C11-C12-N13 125°; hydrogen bond O24-H···N2 1.87 Å                                      0.00
2          C1-N2-C4-C5 -85°; C5-C6-C7-C8 -73°; C7-C8-N9-O10 -144°; C8-N9-O10-H38 -125°; C6-C11-C12-N13 126°; hydrogen bond N23-H···O17 2.20 Å; hydrogen bond O24-H···N2 1.85 Å   3.09
3          C1-N2-C4-C5 -165°; C5-C6-C7-C8 -128°; C7-C8-N9-O10 -23°; C8-N9-O10-H38 125°; C6-C11-C12-N13 126°; hydrogen bond O17-H···O14 1.88 Å; hydrogen bond N23-H···O17 2.03 Å  5.85
4          C1-N2-C4-C5 -90°; C5-C6-C7-C8 -145°; C7-C8-N9-O10 18°; C8-N9-O10-H38 -109°; C6-C11-C12-N13 100°; hydrogen bond N23-H···N2 2.23 Å                                      6.16
5          C1-N2-C4-C5 44°; C5-C6-C7-C8 -124°; C7-C8-N9-O10 142°; C8-N9-O10-H38 124°; C6-C11-C12-N13 133°; hydrogen bond O24-H···N2 1.94 Å                                       6.40

CN(C)[C@@H]1C[C@H](/C=C/NO)[C@@H](/C=N/O)[C@]2(CO)CCCC[C@]12NO:

conformer  shape                                                                                                                                                                                                                                                                                                                                                                                                   energy above the lowest (kcal/mol)
1          C1-N2-C4-C5 34°; C5-C6-C7-C8 4°; C7-C8-N9-O10 134°; C8-N9-O10-H38 127°; C6-C11-C12-N13 -125°; N2 on C4 equatorial; C7 on C6 equatorial; C12 on C11 equatorial; C16 on C15 axial; C18 on C15 equatorial; C21 on C22 axial; N23 on C22 equatorial; C11 on C15 axial; C16 on C15 equatorial; N23 on C22 axial; C4 on C22 equatorial; hydrogen bond O24-H···N2 1.90 Å                                       0.00
2          C1-N2-C4-C5 -91°; C5-C6-C7-C8 113°; C7-C8-N9-O10 -132°; C8-N9-O10-H38 -127°; C6-C11-C12-N13 30°; N2 on C4 equatorial; C7 on C6 equatorial; C12 on C11 equatorial; C16 on C15 axial; C18 on C15 equatorial; C21 on C22 axial; N23 on C22 equatorial; C11 on C15 axial; C16 on C15 equatorial; N23 on C22 axial; C4 on C22 equatorial; hydrogen bond O17-H···N13 2.23 Å; hydrogen bond O24-H···N2 1.92 Å  0.46
3          C1-N2-C4-C5 26°; C5-C6-C7-C8 115°; C7-C8-N9-O10 -17°; C8-N9-O10-H38 121°; C6-C11-C12-N13 -128°; hydrogen bond O17-H···O24 1.95 Å                                                                                                                                                                                                                                                                        0.87
4          C1-N2-C4-C5 -71°; C5-C6-C7-C8 -4°; C7-C8-N9-O10 131°; C8-N9-O10-H38 127°; C6-C11-C12-N13 25°; N2 on C4 equatorial; C7 on C6 equatorial; C12 on C11 equatorial; C16 on C15 axial; C18 on C15 equatorial; C21 on C22 axial; N23 on C22 equatorial; C11 on C15 axial; C16 on C15 equatorial; N23 on C22 axial; C4 on C22 equatorial; hydrogen bond O17-H···O24 1.79 Å; hydrogen bond O24-H···N2 1.95 Å     1.66
5          C1-N2-C4-C5 39°; C5-C6-C7-C8 121°; C7-C8-N9-O10 132°; C8-N9-O10-H38 126°; C6-C11-C12-N13 22°; N2 on C4 equatorial; C7 on C6 equatorial; C12 on C11 equatorial; C16 on C15 axial; C18 on C15 equatorial; C21 on C22 axial; N23 on C22 equatorial; C11 on C15 axial; C16 on C15 equatorial; N23 on C22 axial; C4 on C22 equatorial; hydrogen bond O24-H···N2 1.95 Å                                       4.53

CN(C)[C@@H]1C[C@@H](/C=N/O)CO[C@@H](N(C)c2ccccn2)C1:

conformer  shape                                                                                                energy above the lowest (kcal/mol)
1          C1-N2-C4-C5 179°; C5-C6-C7-N8 -113°; C7-N8-O9-H33 179°; O11-C12-N13-C14 62°; C12-N13-C15-C16 27°     0.00
2          C1-N2-C4-C5 -74°; C5-C6-C7-N8 -94°; C7-N8-O9-H33 179°; O11-C12-N13-C14 54°; C12-N13-C15-C16 166°     0.06
3          C1-N2-C4-C5 -169°; C5-C6-C7-N8 8°; C7-N8-O9-H33 180°; O11-C12-N13-C14 83°; C12-N13-C15-C16 0°        0.77
4          C1-N2-C4-C5 -71°; C5-C6-C7-N8 -128°; C7-N8-O9-H33 180°; O11-C12-N13-C14 116°; C12-N13-C15-C16 -2°    1.51
5          C1-N2-C4-C5 -168°; C5-C6-C7-N8 138°; C7-N8-O9-H33 179°; O11-C12-N13-C14 -138°; C12-N13-C15-C16 -26°  2.48

CN(C)[C@@H]1C[C@@H](/C=N\O)CO[C@H](N(C)c2ccccn2)C1:

conformer  shape                                                                                               energy above the lowest (kcal/mol)
1          C1-N2-C4-C5 72°; C5-C6-C7-N8 -78°; C7-N8-O9-H33 -179°; O11-C12-N13-C14 -40°; C12-N13-C15-C16 -164°  0.00
2          C1-N2-C4-C5 71°; C5-C6-C7-N8 -79°; C7-N8-O9-H33 -179°; O11-C12-N13-C14 45°; C12-N13-C15-C16 163°    1.18
3          C1-N2-C4-C5 -71°; C5-C6-C7-N8 -159°; C7-N8-O9-H33 178°; O11-C12-N13-C14 137°; C12-N13-C15-C16 31°   1.50
4          C1-N2-C4-C5 -70°; C5-C6-C7-N8 -154°; C7-N8-O9-H33 178°; O11-C12-N13-C14 46°; C12-N13-C15-C16 163°   2.03

CN(C)[C@@H]1C[C@H](/C=N/O)CO[C@@H](N(C)c2ccccn2)C1:

conformer  shape                                                                                               energy above the lowest (kcal/mol)
1          C1-N2-C4-C5 51°; C5-C6-C7-N8 119°; C7-N8-O9-H33 -179°; O11-C12-N13-C14 55°; C12-N13-C15-C16 165°    0.00
2          C1-N2-C4-C5 64°; C5-C6-C7-N8 121°; C7-N8-O9-H33 179°; O11-C12-N13-C14 54°; C12-N13-C15-C16 166°     0.36
3          C1-N2-C4-C5 63°; C5-C6-C7-N8 124°; C7-N8-O9-H33 179°; O11-C12-N13-C14 50°; C12-N13-C15-C16 -174°    0.78
4          C1-N2-C4-C5 -73°; C5-C6-C7-N8 -125°; C7-N8-O9-H33 -179°; O11-C12-N13-C14 53°; C12-N13-C15-C16 166°  1.35
5          C1-N2-C4-C5 -165°; C5-C6-C7-N8 -9°; C7-N8-O9-H33 -180°; O11-C12-N13-C14 37°; C12-N13-C15-C16 -174°  1.84

CN(C)[C@@H]1C[C@H](CC(=O)c2nc[nH]c2C(F)(F)F)S1:

conformer  shape                                                                                          energy above the lowest (kcal/mol)
1          C1-N2-C4-C5 -178°; C5-C6-C7-C8 69°; C6-C7-C8-O9 3°; C7-C8-C10-N11 1°; N13-C14-C15-F16 0°       0.00
2          C1-N2-C4-C5 54°; C5-C6-C7-C8 70°; C6-C7-C8-O9 79°; C7-C8-C10-N11 -3°; N13-C14-C15-F16 118°     0.65
3          C1-N2-C4-C5 56°; C5-C6-C7-C8 -178°; C6-C7-C8-O9 -12°; C7-C8-C10-N11 -3°; N13-C14-C15-F16 0°    0.79
4          C1-N2-C4-C5 55°; C5-C6-C7-C8 -168°; C6-C7-C8-O9 110°; C7-C8-C10-N11 -8°; N13-C14-C15-F16 3°    1.20
5          C1-N2-C4-C5 -179°; C5-C6-C7-C8 -170°; C6-C7-C8-O9 108°; C7-C8-C10-N11 -5°; N13-C14-C15-F16 2°  1.20